Isomers, calculated (gas phase, 298.15 K, ±0.9 kJ/mol)

C7H9BrO3:

isomer	ΔH relative to the lowest isomer listed (kJ/mol)
C=CO[C@H](Br)/C=C/C(=O)OC	0
C=CO[C@H](Br)/C=C\C(=O)OC	3

C4H4N2OS:

isomer	ΔH relative to the lowest isomer listed (kJ/mol)
O/N=C/c1cscn1	2
O/N=C\c1cscn1	0

C12H11F3:

isomer	ΔH relative to the lowest isomer listed (kJ/mol)
FC(F)(F)[C@H]1C[C@@H]1/C=C/c1ccccc1	0
FC(F)(F)[C@H]1C[C@H]1/C=C\c1ccccc1	12
FC(F)(F)[C@H]1C[C@@H]1/C=C\c1ccccc1	1
FC(F)(F)[C@H]1C[C@H]1/C=C/c1ccccc1	9